## Deprotonation enthalpies (calculated, gas phase, 298.15 K, from a machine-learned potential, ±2 kJ/mol)

### CCN(C(=O)O)C(C)(C)C

ion formed,atom,deprotonation enthalpy (kJ/mol)
CCN(C(=O)[O-])C(C)(C)C,O,1447

### Cc1cccc(S(=O)(=O)NCS)c1

ion formed,atom,deprotonation enthalpy (kJ/mol)
Cc1cccc(S(=O)(=O)NC[S-])c1,S,1400
Cc1cccc(S(=O)(=O)[N-]CS)c1,N,1410

### COc1ccc2c(N)c[nH]c2c1

ion formed,atom,deprotonation enthalpy (kJ/mol)
COc1ccc2c(N)c[n-]c2c1,N,1471
COc1ccc2c([NH-])c[nH]c2c1,N,1563